Reaction thermochemistry (calculated, isolated molecules, 298.15 K, ±0.7 kcal/mol)

reaction: type | heat of reaction (kcal/mol)
- CC(=O)CCC(C#N)CO + NO → CC(CCC(C#N)CO)=NO + O: oxime formation | -8.5
- CC(=O)CCC(C#N)CO + O → CC(=O)CCC(CO)C(N)=O: addition of water to the C≡N bond | -17.8
- CC(=O)CCC(C#N)CO + ClCl → CC(=O)CCC(C#N)C(O)Cl + Cl: chlorination of a saturated carbon | -29.5
- CC(=O)CCC(C#N)CO + C → CC(C#N)CO + CCC(C)=O: exchange of groups with methane | 5.5
- CC(=O)CCC(C#N)N(C)C + ClCl → CC(=O)CCC(Cl)(C#N)N(C)C + Cl: chlorination of a saturated carbon | -29.2
- CC(=O)CCC(C#N)N(C)C + CO → COC(C)(O)CCC(C#N)N(C)C: addition of methanol to the carbonyl group | -7.8
- CC(=O)CCC(C#N)N(C)C + ClCl → CC(=O)C(Cl)CC(C#N)N(C)C + Cl: chlorination of a saturated carbon | -28.5
- CC(=O)CCC(C#N)N(C)C + O → CN(C)C(C#N)CCC(C)(O)O: hydration of the carbonyl group | -5.8
- CC(=O)CCC(C)C#N + O → CC(=O)CCC(C)C(N)=O: addition of water to the C≡N bond | -17.6
- CC(=O)CCC(C)C#N + C#N → CC(C#N)CCC(C)(O)C#N: addition of hydrogen cyanide to the carbonyl group | -8.7
- CC(=O)CCC(C)C#N + ClCl → CC(=O)C(Cl)CC(C)C#N + Cl: chlorination of a saturated carbon | -26.9
- CC(=O)CCC(C)C#N + CO → COC(C)(O)CCC(C)C#N: addition of methanol to the carbonyl group | -7.2
- CC(=O)NCC(C#N)C(C)(C)C + ClCl → CC(=O)NCC(C#N)C(C)(C)CCl + Cl: chlorination of a saturated carbon | -27.8
- CC(=O)NCC(C#N)C(C)(C)C + C → CC(=O)NCC(C)C#N + CC(C)C: exchange of groups with methane | 4.6
- CC(=O)NCC(C#N)C(C)(C)C + C → CC(=O)NCCC#N + CC(C)(C)C: exchange of groups with methane | 3.3
- CC(=O)NCC(C#N)C(C)(C)C + O → CC(=O)O + CC(C)(C)C(C#N)CN: hydrolysis of the C(=O)-N bond | 6.7
- CC(=O)NCC(C#N)Oc1ccccc1 + O[N+](=O)[O-] → CC(=O)NCC(C#N)Oc1cccc([N+](=O)[O-])c1 + O: nitration of the aromatic ring with nitric acid | -29.8
- CC(=O)NCC(C#N)Oc1ccccc1 + ClCl → CC(=O)NCC(C#N)Oc1cccc(Cl)c1 + Cl: chlorination of the aromatic ring | -28.9
- CC(=O)NCC(C#N)Oc1ccccc1 + C → CC(C#N)Oc1ccccc1 + CNC(C)=O: exchange of groups with methane | 5.0
- CC(=O)OC(C#N)C[N+](=O)[O-] + 3 [H][H] → CC(=O)OC(C#N)CN + 2 O: reduction of the nitro group with hydrogen | -108.3
- CC(=O)OC(C#N)C[N+](=O)[O-] + O → CC(=O)O + N#CC(O)C[N+](=O)[O-]: hydrolysis of the C(=O)-O bond | 1.0
- CC(=O)OC(C#N)C[N+](=O)[O-] + ClCl → CC(=O)OC(Cl)(C#N)C[N+](=O)[O-] + Cl: chlorination of a saturated carbon | -19.8
- CC(=O)OC(C#N)C[N+](=O)[O-] + C → CC + N#CC(C[N+](=O)[O-])OC=O: exchange of groups with methane | 11.3